Computed forces (±0.00018 hartree/bohr), one bond to hydrogen stretched or pressed. Atoms in the order of the SMILES, hydrogens last

molecule,bond,relaxed length (bohr),length (bohr),"force on H, away from its neighbour (hartree/bohr)",energy above the relaxed shape (hartree)
C=C[C@@H](OC/C=C/B(O)O)[C@H]1CO1,C1–H15,2.045,1.881,0.0758,0.0057
C[C@@H](COc1ccccc1)OC(=O)CB(O)O,C8–H26,2.039,2.652,-0.0932,0.0384
C=CCO[P@@](C)(=O)OC,C9–H19,2.054,1.814,0.1210,0.0130
C#CC/C(O)=C/C#N,C6–H13,2.035,2.443,-0.0846,0.0211